Calculated positions (Å), a relaxed molecule. Atoms in the order of the SMILES, hydrogens last

**C=C(C)/C=C/C=C/c1ccc(C(F)(F)F)cc1**

C1: at (2.11, 4.76, -2.38)
C2: at (1.01, 4.07, -2.04)
C3: at (-0.37, 4.59, -2.34)
C4: at (1.15, 2.79, -1.37)
C5: at (0.12, 2.00, -0.99)
C6: at (0.31, 0.73, -0.32)
C7: at (-0.71, -0.07, 0.04)
C8: at (-0.61, -1.37, 0.70)
C9: at (0.60, -1.88, 1.18)
C10: at (0.65, -3.13, 1.79)
C11: at (-0.51, -3.88, 1.93)
C12: at (-0.48, -5.22, 2.60)
F13: at (0.76, -5.72, 2.69)
F14: at (-0.96, -5.16, 3.85)
F15: at (-1.22, -6.12, 1.95)
C16: at (-1.72, -3.39, 1.47)
C17: at (-1.77, -2.14, 0.86)
H18: at (3.10, 4.38, -2.16)
H19: at (2.04, 5.72, -2.88)
H20: at (-0.94, 4.70, -1.42)
H21: at (-0.91, 3.90, -2.98)
H22: at (-0.31, 5.56, -2.83)
H23: at (2.16, 2.45, -1.17)
H24: at (-0.90, 2.31, -1.18)
H25: at (1.33, 0.43, -0.14)
H26: at (-1.72, 0.26, -0.18)
H27: at (1.51, -1.31, 1.09)
H28: at (1.60, -3.52, 2.15)
H29: at (-2.62, -3.97, 1.58)
H30: at (-2.71, -1.75, 0.50)

Angles: C1–C2–C3 122°, C1–C2–C4 119°, C3–C2–C4 119°, C2–C4–C5 125°, C4–C5–C6 123°, C5–C6–C7 123°, C6–C7–C8 127°, C7–C8–C9 123°, C7–C8–C17 119°, C9–C8–C17 118°, C8–C9–C10 121°, C9–C10–C11 120°, C10–C11–C12 121°, C10–C11–C16 120°, C12–C11–C16 119°, C11–C12–F13 112°, C11–C12–F14 112°, C11–C12–F15 112°, F13–C12–F14 107°, F13–C12–F15 107°, F14–C12–F15 107°, C11–C16–C17 120°, C8–C17–C16 121°